# Electron affinities of radicals, calculated (gas phase, 298.15 K, ±0.02 eV)

| radical | anion | electron affinity (eV) |
| --- | --- | --- |
| CS(=O)(=O)[C]1CCO1 | CS(=O)(=O)[C-]1CCO1 | 1.570 |
| CC(C)C(C)[CH]C(=O)O | CC(C)C(C)[CH-]C(=O)O | 1.761 |
| N#C[C](O)Cl | N#C[C-](O)Cl | 1.804 |
| NC(=O)[CH]C=CC(N)=O | NC(=O)C=C[CH-]C(N)=O | 2.274 |
| [CH2]S(=O)(=O)C1CCO1 | [CH2-]S(=O)(=O)C1CCO1 | 2.347 |
| CSN=CC=C[O] | CSN=CC=C[O-] | 2.399 |
| Cc1nc(C([NH])=O)co1 | Cc1nc(C([NH-])=O)co1 | 2.957 |
| CC(C)C(C)CC([O])=O | CC(C)C(C)CC(=O)[O-] | 3.400 |
| [NH]C(=O)C=CCC(N)=O | [NH-]C(=O)C=CCC(N)=O | 3.466 |
| [NH]C(=O)CC=CC(N)=O | [NH-]C(=O)CC=CC(N)=O | 3.468 |